Geometry and vibrations of CN[C@@H]1CCC[C@@H](C[C@H]2C[C@@H](C[N+](=O)[O-])CO2)C[C@@H]1Br, C14H25BrN2O3 (computed, isolated molecules, Å, at the energy minimum)

Frequencies (harmonic, cm-1): 9, 16, 26, 30, 64, 70, 88, 108, 113, 120, 140, 162, 198, 217, 233, 250, 259, 275, 306, 335, 337, 380, 403, 424, 443, 473, 486, 510, 548, 596, 637, 663, 696, 700, 729, 779, 800, 818, 857, 864, 877, 887, 908, 920, 938, 954, 977, 998, 1004, 1013, 1028, 1040, 1075, 1078, 1084, 1107, 1118, 1135, 1146, 1160, 1163, 1168, 1176, 1191, 1196, 1214, 1220, 1249, 1255, 1261, 1279, 1284, 1289, 1300, 1312, 1320, 1334, 1344, 1345, 1357, 1358, 1362, 1373, 1391, 1398, 1400, 1404, 1410, 1416, 1418, 1437, 1458, 1468, 1479, 1484, 1486, 1492, 1499, 1503, 1504, 1510, 1520, 1531, 1609, 2989, 2990, 2996, 2999, 3005, 3008, 3013, 3028, 3042, 3046, 3057, 3062, 3067, 3070, 3074, 3074, 3090, 3091, 3103, 3108, 3114, 3119, 3121, 3168, 3496
Zero-point energy: 10.706 eV
Entropy at 298.15 K (vibrations below 60 cm^-1 counted as 60): 630.7 J/(mol K)
Rotational constants (GHz): 0.598, 0.096, 0.093

45
C14H25BrN2O3
C -4.19 0.84 1.46
H -1.64 -0.21 -1.04
H -4.76 1.58 2.01
H 2.86 0.80 1.97
O -6.74 1.47 0.24
N 4.53 -1.29 -1.80
H 0.12 -0.97 0.63
C 1.30 0.81 0.49
H 4.74 -2.15 -1.31
C 2.17 -1.55 -1.38
H -0.87 1.37 -1.04
H 0.77 1.41 1.23
Br 2.18 -3.08 -0.14
C -3.24 0.06 2.36
H 5.47 0.47 -2.40
H -3.51 1.23 -0.59
H 1.63 1.51 -0.28
H 3.17 0.25 -1.74
H 4.23 -1.04 0.77
H -3.67 -0.85 2.79
O -2.16 -0.32 1.52
H 6.14 -0.17 -0.89
C -5.16 -0.13 0.80
C 3.38 -0.65 -1.15
H 0.88 -0.10 -2.18
H -2.88 0.70 3.18
C 0.81 -0.86 -1.38
O -5.91 0.27 -1.37
C 2.48 0.14 1.19
C 5.72 -0.45 -1.86
N -6.01 0.59 -0.20
C 3.67 -0.23 0.29
H -3.21 2.56 0.52
C -3.23 1.48 0.44
H 4.35 0.62 0.24
H 6.49 -0.97 -2.43
C -1.86 0.86 0.77
H 2.31 -2.03 -2.34
C -1.03 0.47 -0.44
H -5.85 -0.55 1.52
H -4.64 -0.91 0.25
C 0.31 -0.19 -0.11
H -1.31 1.54 1.42
H 0.07 -1.59 -1.71
H 2.11 -0.75 1.69